**Calculated bonds broken and formed (gas phase, 298.15 K, bond dissociation enthalpies in kcal/mol, ±0.5 kcal/mol)**

Sc1ccc2cc[nH]c2c1 + O (water) -> Oc1ccc2cc[nH]c2c1 + S (hydrogen sulfide)
Broken: C-S in Sc1ccc2cc[nH]c2c1 87.8, O-H in O (water) 118.6
Formed: C-O in Oc1ccc2cc[nH]c2c1 110.9, S-H in S (hydrogen sulfide) 90.9
ΔH = 206.4 - 201.8 = 4.6 kcal/mol

CC(C)CN(C)C(=O)C[N+](=O)[O-] + BrBr (bromine) -> CBr (bromomethane) + CC(Br)CN(C)C(=O)C[N+](=O)[O-]
Broken: C-C in CC(C)CN(C)C(=O)C[N+](=O)[O-] 87.6, Br-Br in BrBr (bromine) 46.0
Formed: C-Br in CBr (bromomethane) 70.2, C-Br in CC(Br)CN(C)C(=O)C[N+](=O)[O-] 70.2
ΔH = 133.6 - 140.4 = -6.8 kcal/mol

O=[N+]([O-])c1cocc1CO + BrBr (bromine) -> O=[N+]([O-])c1cocc1Br + OCBr
Broken: C-C in O=[N+]([O-])c1cocc1CO 110.6, Br-Br in BrBr (bromine) 46.0
Formed: C-Br in O=[N+]([O-])c1cocc1Br 85.1, C-Br in OCBr 68.7
ΔH = 156.6 - 153.8 = 2.8 kcal/mol